Calculated conformers (gas phase, atoms numbered as in the SMILES, hydrogens last, ±0.1 kcal/mol)

**N#C[C@@H](O)CC(=O)CN**

{"conformer": "1", "shape": "C2-C3-O4-H11 69°; C2-C3-C5-C6 -63°; C3-C5-C6-O7 -26°; C5-C6-C8-N9 175°; C6-C8-N9-H16 -59°; hydrogen bond O4-H···O7 1.99 Å", "delta_e_kcal_per_mol": 0.00}
{"conformer": "2", "shape": "C2-C3-O4-H11 58°; C2-C3-C5-C6 -49°; C3-C5-C6-O7 121°; C5-C6-C8-N9 66°; C6-C8-N9-H16 -179°; hydrogen bond O4-H···N9 1.82 Å", "delta_e_kcal_per_mol": 0.77}
{"conformer": "3", "shape": "C2-C3-O4-H11 80°; C2-C3-C5-C6 -59°; C3-C5-C6-O7 -56°; C5-C6-C8-N9 -34°; C6-C8-N9-H16 169°; hydrogen bond O4-H···O7 1.99 Å", "delta_e_kcal_per_mol": 0.88}
{"conformer": "4", "shape": "C2-C3-O4-H11 67°; C2-C3-C5-C6 -65°; C3-C5-C6-O7 -18°; C5-C6-C8-N9 31°; C6-C8-N9-H16 81°; hydrogen bond O4-H···O7 2.01 Å", "delta_e_kcal_per_mol": 1.11}
{"conformer": "5", "shape": "C2-C3-O4-H11 65°; C2-C3-C5-C6 -67°; C3-C5-C6-O7 -11°; C5-C6-C8-N9 -172°; C6-C8-N9-H16 -148°; hydrogen bond O4-H···O7 2.03 Å", "delta_e_kcal_per_mol": 1.52}

17
N#C[C@@H](O)CC(=O)CN conformer 1, 0.00 kcal/mol
N 0.567 -3.168 -0.420
C 0.998 -2.265 0.160
C 1.493 -1.087 0.913
O 2.628 -0.523 0.318
C 0.351 -0.084 1.083
C -0.147 0.460 -0.240
O 0.573 0.511 -1.217
C -1.582 0.944 -0.281
N -2.013 1.561 -1.511
H 1.800 -1.444 1.895
H 2.327 -0.122 -0.508
H 0.723 0.759 1.671
H -0.474 -0.533 1.637
H -1.728 1.630 0.557
H -2.212 0.077 -0.062
H -1.432 2.364 -1.715
H -1.873 0.919 -2.280

17
N#C[C@@H](O)CC(=O)CN conformer 2, 0.77 kcal/mol
N -1.353 -2.249 1.256
C -0.951 -1.180 1.438
C -0.392 0.185 1.592
O 0.997 0.145 1.741
C -0.873 1.078 0.435
C -0.722 0.523 -0.971
O -1.696 0.380 -1.676
C 0.659 0.198 -1.526
N 1.276 -0.904 -0.781
H -0.795 0.600 2.514
H 1.334 -0.306 0.938
H -0.308 2.009 0.517
H -1.932 1.293 0.561
H 0.528 -0.006 -2.588
H 1.294 1.078 -1.409
H 2.200 -1.093 -1.147
H 0.734 -1.753 -0.892

17
N#C[C@@H](O)CC(=O)CN conformer 3, 0.88 kcal/mol
N 1.153 2.392 -0.419
C 0.705 1.546 -1.068
C 0.106 0.404 -1.807
O 1.083 -0.331 -2.490
C -0.695 -0.448 -0.813
C 0.223 -0.930 0.292
O 1.229 -1.557 0.021
C -0.121 -0.608 1.731
N -0.758 0.693 1.856
H -0.568 0.815 -2.556
H 1.504 -0.911 -1.841
H -1.070 -1.315 -1.356
H -1.520 0.127 -0.401
H -0.834 -1.374 2.050
H 0.794 -0.749 2.311
H -1.143 0.809 2.781
H -0.088 1.437 1.709

17
N#C[C@@H](O)CC(=O)CN conformer 4, 1.11 kcal/mol
N -1.634 -3.029 -0.165
C -0.810 -2.384 -0.657
C 0.262 -1.545 -1.245
O -0.089 -1.066 -2.516
C 0.641 -0.433 -0.270
C -0.495 0.535 -0.030
O -1.442 0.609 -0.786
C -0.434 1.400 1.211
N 0.935 1.720 1.587
H 1.125 -2.194 -1.389
H -0.822 -0.452 -2.373
H 0.985 -0.837 0.682
H 1.480 0.126 -0.687
H -1.093 2.255 1.046
H -0.878 0.795 2.005
H 1.288 2.490 1.035
H 0.980 2.009 2.553

**CNC1([Si](C)(C)[C@@H](Br)C(=O)O)CCC1**

{"conformer": "1", "shape": "C1-N2-C3-Si4 164°; N2-C3-Si4-C5 67°; C3-Si4-C7-Br8 -42°; Si4-C7-C9-O10 112°; C7-C9-O11-H26 11°; hydrogen bond O11-H···N2 1.78 Å", "delta_e_kcal_per_mol": 0.00}
{"conformer": "2", "shape": "C1-N2-C3-Si4 176°; N2-C3-Si4-C5 -171°; C3-Si4-C7-Br8 -47°; Si4-C7-C9-O10 112°; C7-C9-O11-H26 12°; hydrogen bond O11-H···N2 1.81 Å", "delta_e_kcal_per_mol": 0.79}
{"conformer": "3", "shape": "C1-N2-C3-Si4 76°; N2-C3-Si4-C5 -69°; C3-Si4-C7-Br8 178°; Si4-C7-C9-O10 -53°; C7-C9-O11-H26 -177°", "delta_e_kcal_per_mol": 1.19}
{"conformer": "4", "shape": "C1-N2-C3-Si4 -59°; N2-C3-Si4-C5 -161°; C3-Si4-C7-Br8 -178°; Si4-C7-C9-O10 92°; C7-C9-O11-H26 177°; hydrogen bond N2-H···O10 2.27 Å", "delta_e_kcal_per_mol": 1.73}
{"conformer": "5", "shape": "C1-N2-C3-Si4 174°; N2-C3-Si4-C5 175°; C3-Si4-C7-Br8 172°; Si4-C7-C9-O10 94°; C7-C9-O11-H26 176°; hydrogen bond N2-H···O10 2.15 Å", "delta_e_kcal_per_mol": 3.18}

**CC(=O)O[C@@H](CCC(=O)O)OC(F)(F)F**

{"conformer": "1", "shape": "C1-C2-O4-C5 171°; C2-O4-C5-C6 110°; O4-C5-C6-C7 -64°; C5-C6-C7-C8 -67°; C6-C7-C8-O9 -12°", "delta_e_kcal_per_mol": 0.00}
{"conformer": "2", "shape": "C1-C2-O4-C5 177°; C2-O4-C5-C6 138°; O4-C5-C6-C7 178°; C5-C6-C7-C8 68°; C6-C7-C8-O9 5°", "delta_e_kcal_per_mol": 0.25}
{"conformer": "3", "shape": "C1-C2-O4-C5 176°; C2-O4-C5-C6 94°; O4-C5-C6-C7 -179°; C5-C6-C7-C8 180°; C6-C7-C8-O9 -1°", "delta_e_kcal_per_mol": 0.84}
{"conformer": "4", "shape": "C1-C2-O4-C5 171°; C2-O4-C5-C6 123°; O4-C5-C6-C7 -63°; C5-C6-C7-C8 -177°; C6-C7-C8-O9 1°", "delta_e_kcal_per_mol": 0.88}
{"conformer": "5", "shape": "C1-C2-O4-C5 174°; C2-O4-C5-C6 104°; O4-C5-C6-C7 59°; C5-C6-C7-C8 -179°; C6-C7-C8-O9 0°", "delta_e_kcal_per_mol": 1.05}